Enthalpies of isomers (calculated, isolated molecules, 298.15 K)

C6H12ClN (±0.18 kcal/mol)

isomer: relative enthalpy (kcal/mol)
CC(C)(C)C/N=C\Cl: 0.0
CC(C)(C)C/N=C/Cl: 2.4

C14H17NO2 (±0.3 kcal/mol)

C=C[C@H](N/C=C/[C@@H]1CO1)c1ccc(OC)cc1: 0.0
C=C[C@H](N/C=C\[C@H]1CO1)c1ccc(OC)cc1: 0.3
C=C[C@H](N/C=C\[C@@H]1CO1)c1ccc(OC)cc1: 0.5
C=C[C@H](N/C=C/[C@H]1CO1)c1ccc(OC)cc1: 0.8

C3F4N2S (±0.5 kcal/mol)

Fc1nsnc1C(F)(F)F: 0.0
Fc1nnsc1C(F)(F)F: 21.0